Calculated bonds broken and formed (isolated molecules, 298.15 K, bond dissociation enthalpies in kJ/mol, ±2 kJ/mol)

CCCNc1cccc(OC(C)=O)c1 + C → COC(C)=O + CCCNc1ccccc1; broken O-C in CCCNc1cccc(OC(C)=O)c1 419, C-H in C 438; formed O-C in COC(C)=O 365, C-H in CCCNc1ccccc1 469; ΔH 857 - 834 = 23 kJ/mol

CCNc1cccc(C(=O)O)c1 + S → CS + CNc1cccc(C(=O)O)c1; broken C-C in CCNc1cccc(C(=O)O)c1 341, S-H in S 380; formed C-S in CS 311, C-H in CNc1cccc(C(=O)O)c1 384; ΔH 721 - 695 = 26 kJ/mol